Calculated positions (Å) and forces (eV/Å, ±0.009), one bond to hydrogen stretched or pressed. Atoms in the order of the SMILES, hydrogens last

molecule	bond	relaxed length (Å)	length (Å)	force on H, away from its neighbour (eV/Å)	energy above the relaxed shape (eV)
CSC[C@@H](C)OC(=O)CBr	C5–H18	1.089	0.958	6.450	0.372
C[Si](C)(C)/C=C\Cc1ccc(C#N)cc1	C3–H19	1.092	1.201	-2.626	0.159

# CSC[C@@H](C)OC(=O)CBr

atom x y z Fx Fy Fz
C1 -2.726 0.125 -0.688 -0.024 -0.005 -0.030
S2 -1.589 -1.205 -1.114 -0.006 -0.001 0.006
C3 -0.756 -1.426 0.468 0.020 0.003 -0.013
C4 0.130 -0.271 0.905 0.107 0.014 -0.048
C5 0.877 -0.586 2.182 3.972 1.142 -4.534
O6 1.116 -0.047 -0.121 -0.030 0.026 -0.018
C7 0.961 1.031 -0.895 0.055 -0.036 -0.037
O8 0.105 1.868 -0.774 -0.026 0.020 0.010
C9 2.028 1.079 -1.956 -0.015 -0.015 0.045
Br10 3.699 1.656 -1.156 0.000 0.001 -0.006
H11 -2.191 1.052 -0.501 0.006 0.011 0.006
H12 -3.333 -0.153 0.171 0.000 -0.002 0.007
H13 -3.380 0.261 -1.548 0.017 -0.002 0.017
H14 -1.498 -1.621 1.244 -0.012 -0.005 0.011
H15 -0.146 -2.323 0.353 0.000 0.004 0.001
H16 -0.455 0.641 1.014 -0.001 -0.009 -0.004
H17 1.506 -1.464 2.046 0.074 0.015 -0.077
H18 0.258 -0.759 2.892 -4.177 -1.162 4.775
H19 1.510 0.252 2.468 0.043 -0.018 -0.088
H20 1.764 1.811 -2.706 -0.002 0.017 -0.019
H21 2.206 0.100 -2.383 -0.001 0.000 -0.003

# C[Si](C)(C)/C=C\Cc1ccc(C#N)cc1

atom x y z Fx Fy Fz
C1 3.656 1.876 -1.243 -0.031 -0.007 -0.010
Si2 1.978 1.645 -0.458 0.052 -0.073 -0.014
C3 0.682 1.527 -1.802 0.495 -1.790 -1.465
C4 1.606 3.104 0.652 -0.005 0.008 -0.031
C5 2.063 0.058 0.535 0.016 0.028 -0.015
C6 1.089 -0.527 1.247 0.013 -0.040 0.019
C7 -0.317 -0.024 1.392 -0.017 -0.018 0.026
C8 -1.336 -1.007 0.862 -0.005 0.022 0.032
C9 -1.189 -1.555 -0.413 0.024 -0.011 -0.037
C10 -2.123 -2.446 -0.916 -0.036 -0.019 0.027
C11 -3.225 -2.808 -0.136 0.046 0.024 -0.019
C12 -4.188 -3.739 -0.646 0.002 -0.002 -0.007
N13 -4.963 -4.494 -1.060 -0.018 -0.009 -0.005
C14 -3.383 -2.270 1.140 -0.019 -0.002 0.026
C15 -2.440 -1.376 1.629 0.011 0.007 -0.002
H16 4.439 1.927 -0.486 0.019 0.005 0.016
H17 3.891 1.046 -1.911 0.003 0.003 0.004
H18 3.695 2.796 -1.828 -0.001 0.006 -0.006
H19 0.925 0.620 -2.550 -0.544 1.986 1.629
H20 -0.321 1.370 -1.405 0.002 -0.079 -0.060
H21 0.664 2.445 -2.392 0.019 -0.058 -0.077
H22 0.637 3.011 1.141 -0.018 0.002 0.009
H23 2.363 3.200 1.431 0.005 -0.007 -0.004
H24 1.600 4.032 0.075 0.002 -0.006 0.007
H25 3.023 -0.455 0.544 -0.007 0.000 0.000
H26 1.292 -1.459 1.769 -0.007 0.018 -0.005
H27 -0.530 0.163 2.447 0.004 0.000 -0.016
H28 -0.432 0.928 0.873 -0.003 0.013 -0.010
H29 -0.329 -1.285 -1.012 -0.009 0.002 0.007
H30 -2.007 -2.869 -1.903 0.004 0.002 -0.008
H31 -4.235 -2.555 1.740 0.009 0.001 -0.007
H32 -2.562 -0.961 2.621 -0.004 -0.006 -0.006